Computed heats of reaction (isolated molecules, 298.15 K, machine-learned potential, ±0.7 kcal/mol):

{"reaction": "SC1CC(c2ccccc2)CO1 + chlorine, ClCl -> SC1CC(c2ccccc2)C(Cl)O1 + hydrogen chloride, Cl", "type": "chlorination of a saturated carbon", "delta_h_kcal_per_mol": -33.3}
{"reaction": "SC1COC(C2CC2)C1 + hydrogen, [H][H] -> CCCC1CC(S)CO1", "type": "opening of the three-membered ring with hydrogen", "delta_h_kcal_per_mol": -36.2}